Calculated reaction energies (isolated molecules, 298.15 K, from a machine-learned potential, ±3 kJ/mol)

{"reaction": "CC(=O)NC1CC(C)C(=O)O1 + ClCl → CC(=O)NC1OC(=O)C(C)C1Cl + Cl", "heat_of_reaction_kj_per_mol": -121.4}
{"reaction": "CC(=O)NC1CC(C)C(=O)O1 + O → CC(=O)O + CC1CC(N)OC1=O", "heat_of_reaction_kj_per_mol": 2.9}
{"reaction": "CC(=O)NC1CC(C)C(=O)O1 + ClCl → CC1CC(NC(=O)CCl)OC1=O + Cl", "heat_of_reaction_kj_per_mol": -110.6}
{"reaction": "CC(=O)NC1CC(C)C(=O)O1 + C → CC + CC1CC(NC=O)OC1=O", "heat_of_reaction_kj_per_mol": 40.7}
{"reaction": "CC(=O)N=CC1CCC1 + [H][H] → CCCCC=NC(C)=O", "heat_of_reaction_kj_per_mol": -141.1}
{"reaction": "CC(=O)N=CC1CCC1 + ClCl → CC(=O)N=CC1CC(Cl)C1 + Cl", "heat_of_reaction_kj_per_mol": -131.7}
{"reaction": "CC(=O)N=CC1CCC1 + ClCl → CC(=O)N=CC1CCC1Cl + Cl", "heat_of_reaction_kj_per_mol": -133.3}
{"reaction": "CC(=O)N=CC1CCC1 + C → C=NC(C)=O + CC1CCC1", "heat_of_reaction_kj_per_mol": 39.6}